Vibrations of C=CCNC(=O)[C@@H](N)CCl, C6H11ClN2O, computed (gas phase, harmonic)

Harmonic vibrations (cm^-1): 11, 41, 67, 88, 118, 208, 218, 270, 304, 340, 360, 437, 515, 529, 562, 659, 681, 707, 795, 849, 887, 924, 931, 942, 1003, 1022, 1040, 1107, 1117, 1172, 1186, 1243, 1255, 1293, 1308, 1316, 1337, 1376, 1410, 1461, 1470, 1487, 1567, 1662, 1695, 1742, 3051, 3056, 3101, 3114, 3143, 3163, 3177, 3238, 3496, 3595, 3600
Zero-point energy: 4.739 eV
Entropy at 298.15 K (vibrations below 60 cm^-1 counted as 60): 445.4 J/(mol K)
Rotational constants (GHz): 1.719, 0.596, 0.555